Conformers, computed (gas phase, atoms numbered as in the SMILES, hydrogens last, ±0.1 kcal/mol)

ON[C@H]1[C@H]2CCC[C@H]2CCCS[C@H]1CNc1ccncn1:

conformer	shape	ΔE (kcal/mol)
1	H22-O1-N2-C3 -126°; O1-N2-C3-C4 147°; S12-C13-C14-N15 179°; C13-C14-N15-C16 69°; C14-N15-C16-C17 17°	0.00
2	H22-O1-N2-C3 -126°; O1-N2-C3-C4 150°; S12-C13-C14-N15 -65°; C13-C14-N15-C16 -163°; C14-N15-C16-C17 -169°	2.11
3	H22-O1-N2-C3 130°; O1-N2-C3-C4 143°; S12-C13-C14-N15 -66°; C13-C14-N15-C16 -166°; C14-N15-C16-C17 -170°	3.44
4	H22-O1-N2-C3 -128°; O1-N2-C3-C4 170°; S12-C13-C14-N15 -61°; C13-C14-N15-C16 -159°; C14-N15-C16-C17 -169°	3.49
5	H22-O1-N2-C3 125°; O1-N2-C3-C4 39°; S12-C13-C14-N15 171°; C13-C14-N15-C16 68°; C14-N15-C16-C17 17°	3.74

ON[C@H]1[C@@H]2CCC[C@H]2CCCS[C@@H]1CNc1ccncn1:

conformer	shape	ΔE (kcal/mol)
1	H22-O1-N2-C3 -127°; O1-N2-C3-C4 -58°; S12-C13-C14-N15 -66°; C13-C14-N15-C16 -117°; C14-N15-C16-C17 -179°; hydrogen bond O1-H···N21 2.06 Å	0.00
2	H22-O1-N2-C3 -114°; O1-N2-C3-C4 -57°; S12-C13-C14-N15 162°; C13-C14-N15-C16 -71°; C14-N15-C16-C17 168°	0.44
3	H22-O1-N2-C3 -127°; O1-N2-C3-C4 -55°; S12-C13-C14-N15 62°; C13-C14-N15-C16 160°; C14-N15-C16-C17 170°	0.92
4	H22-O1-N2-C3 -121°; O1-N2-C3-C4 167°; S12-C13-C14-N15 63°; C13-C14-N15-C16 71°; C14-N15-C16-C17 -167°	1.37
5	H22-O1-N2-C3 -132°; O1-N2-C3-C4 -54°; S12-C13-C14-N15 -48°; C13-C14-N15-C16 -100°; C14-N15-C16-C17 180°	1.83

ON[C@@H]1C[C@@H](C#Cc2ccnc(CN[C@H]3CCSS3)n2)C1:

conformer	shape	ΔE (kcal/mol)
1	H22-O1-N2-C3 126°; O1-N2-C3-C4 -82°; N11-C12-C13-N14 -30°; C12-C13-N14-C15 171°; C13-N14-C15-C16 177°	0.00
2	H22-O1-N2-C3 -126°; O1-N2-C3-C4 178°; N11-C12-C13-N14 26°; C12-C13-N14-C15 -163°; C13-N14-C15-C16 -60°	2.21
3	H22-O1-N2-C3 -124°; O1-N2-C3-C4 -60°; N11-C12-C13-N14 -57°; C12-C13-N14-C15 -71°; C13-N14-C15-C16 -56°	2.97
4	H22-O1-N2-C3 -124°; O1-N2-C3-C4 -62°; N11-C12-C13-N14 29°; C12-C13-N14-C15 -163°; C13-N14-C15-C16 -59°	3.05
5	H22-O1-N2-C3 -125°; O1-N2-C3-C4 178°; N11-C12-C13-N14 -35°; C12-C13-N14-C15 -84°; C13-N14-C15-C16 62°	4.15